**Deprotonation enthalpies, calculated (gas phase, 298.15 K, ±1.9 kJ/mol)**

**CSc1cnc[nH]1**

ion formed	atom	deprotonation enthalpy (kJ/mol)
CSc1cnc[n-]1	N	1437

**C#Cc1cocc1N**

ion formed	atom	deprotonation enthalpy (kJ/mol)
[C-]#Cc1cocc1N	C	1543
C#Cc1cocc1[NH-]	N	1545

**CC(=O)C(C)CCl**

ion formed	atom	deprotonation enthalpy (kJ/mol)
[CH2-]C(=O)C(C)CCl	C	1502

**O=C(C[N+](=O)[O-])NCO**

ion formed	atom	deprotonation enthalpy (kJ/mol)
O=C([CH-][N+](=O)[O-])NCO	C	1368
O=C(C[N+](=O)[O-])[N-]CO	N	1419
O=C(C[N+](=O)[O-])NC[O-]	O	1471

**NNc1nsc(F)n1**

ion formed	atom	deprotonation enthalpy (kJ/mol)
N[N-]c1nsc(F)n1	N	1467
[NH-]Nc1nsc(F)n1	N	1561

**N#CCN1C=CC=CC1**

ion formed	atom	deprotonation enthalpy (kJ/mol)
N#C[CH-]N1C=CC=CC1	C	1515

**O=C1NCC1O**

ion formed	atom	deprotonation enthalpy (kJ/mol)
O=C1[N-]CC1O	N	1480
O=C1NCC1[O-]	O	1513
O=C1NC[C-]1O	C	1573